Conformers of C#C[C@]12CCC[C@H](C)[C@]1(O)[C@]2(C#N)NP(C)C (computed, isolated molecules, atoms numbered as in the SMILES, hydrogens last, ±0.1 kcal/mol):

| conformer | shape | energy above the lowest (kcal/mol) |
| --- | --- | --- |
| 1 | C7-C9-O10-H29 -94°; C9-C11-N14-P15 78°; C11-N14-P15-C16 -159° | 0.00 |
| 2 | C7-C9-O10-H29 -101°; C9-C11-N14-P15 -156°; C11-N14-P15-C16 -83° | 1.41 |
| 3 | C7-C9-O10-H29 31°; C9-C11-N14-P15 77°; C11-N14-P15-C16 -162° | 1.43 |
| 4 | C7-C9-O10-H29 -166°; C9-C11-N14-P15 81°; C11-N14-P15-C16 80° | 1.56 |